Calculated conformers (gas phase, atoms numbered as in the SMILES, hydrogens last, machine-learned potential, ±0.4 kJ/mol)

CC(=O)O[C@@H]1C[C@@H](Cc2ccccc2)CCC1=O:

conformer	shape	ΔE (kJ/mol)
1	C1-C2-O4-C5 -172°; C2-O4-C5-C6 -163°; C6-C7-C8-C9 -56°; C7-C8-C9-C10 -71°	0.00
2	C1-C2-O4-C5 -171°; C2-O4-C5-C6 -166°; C6-C7-C8-C9 -173°; C7-C8-C9-C10 -107°	0.90
3	C1-C2-O4-C5 -179°; C2-O4-C5-C6 -82°; C6-C7-C8-C9 -176°; C7-C8-C9-C10 -106°	4.74
4	C1-C2-O4-C5 178°; C2-O4-C5-C6 -82°; C6-C7-C8-C9 -66°; C7-C8-C9-C10 -76°	4.88
5	C1-C2-O4-C5 -178°; C2-O4-C5-C6 -82°; C6-C7-C8-C9 64°; C7-C8-C9-C10 92°	7.53

CC(=O)O[C@@H]1C[C@H](Cc2ccccc2)CCC1=O:

conformer	shape	ΔE (kJ/mol)
1	C1-C2-O4-C5 -171°; C2-O4-C5-C6 -165°; C6-C7-C8-C9 64°; C7-C8-C9-C10 76°	0.00
2	C1-C2-O4-C5 -173°; C2-O4-C5-C6 -166°; C6-C7-C8-C9 60°; C7-C8-C9-C10 76°	0.01
3	C1-C2-O4-C5 -172°; C2-O4-C5-C6 -165°; C6-C7-C8-C9 174°; C7-C8-C9-C10 105°	0.18
4	C1-C2-O4-C5 -179°; C2-O4-C5-C6 -94°; C6-C7-C8-C9 60°; C7-C8-C9-C10 -108°	7.78
5	C1-C2-O4-C5 -179°; C2-O4-C5-C6 -85°; C6-C7-C8-C9 -60°; C7-C8-C9-C10 91°	9.43

O=S(=O)(N[C@@H](c1nnno1)C(F)(F)F)C1CCCCC1:

conformer	shape	ΔE (kJ/mol)
1	O1-S2-N4-C5 -143°; S2-N4-C5-C6 118°; N4-C5-C6-N7 14°; N4-C5-C11-F12 59°; O1-S2-C15-C16 -53°; S2 on C15 equatorial	0.00
2	O1-S2-N4-C5 -137°; S2-N4-C5-C6 84°; N4-C5-C6-N7 27°; N4-C5-C11-F12 -176°; O1-S2-C15-C16 -176°; S2 on C15 equatorial	1.11
3	O1-S2-N4-C5 -4°; S2-N4-C5-C6 84°; N4-C5-C6-N7 28°; N4-C5-C11-F12 -55°; O1-S2-C15-C16 53°; S2 on C15 equatorial	2.18
4	O1-S2-N4-C5 -13°; S2-N4-C5-C6 114°; N4-C5-C6-N7 -138°; N4-C5-C11-F12 -179°; O1-S2-C15-C16 -63°; S2 on C15 equatorial	5.68

C/C(=C\CN)[S@@](C)=O:

conformer	shape	ΔE (kJ/mol)
1	C2-C3-C4-N5 122°; C3-C4-N5-H15 62°; C1-C2-S6-C7 68°	0.00
2	C2-C3-C4-N5 -121°; C3-C4-N5-H15 55°; C1-C2-S6-C7 67°	1.32
3	C2-C3-C4-N5 -65°; C3-C4-N5-H15 -175°; C1-C2-S6-C7 67°	3.77
4	C2-C3-C4-N5 74°; C3-C4-N5-H15 173°; C1-C2-S6-C7 68°	4.25
5	C2-C3-C4-N5 111°; C3-C4-N5-H15 170°; C1-C2-S6-C7 68°	5.14

CC(C)c1cc2ccc(C(=O)O)cc2o1:

conformer	shape	ΔE (kJ/mol)
1	C1-C2-C4-C5 -118°; C8-C9-C10-O11 1°; C9-C10-O12-H26 -180°	0.00
2	C1-C2-C4-C5 118°; C8-C9-C10-O11 0°; C9-C10-O12-H26 180°	1.15
3	C1-C2-C4-C5 118°; C8-C9-C10-O11 179°; C9-C10-O12-H26 180°	1.32
4	C1-C2-C4-C5 -62°; C8-C9-C10-O11 0°; C9-C10-O12-H26 180°	6.84
5	C1-C2-C4-C5 62°; C8-C9-C10-O11 179°; C9-C10-O12-H26 -180°	7.04

C1CCC(CC[C@@H]2CCC[C@@H]3CCCC[C@@H]32)CC1:

conformer	shape	ΔE (kJ/mol)
1	C3-C4-C5-C6 59°; C4-C5-C6-C7 56°; C5-C6-C7-C8 -180°; C5 on C4 equatorial; C6 on C7 equatorial; C12 on C11 equatorial; C15 on C16 axial; C10 on C11 axial; C7 on C16 equatorial	0.00
2	C3-C4-C5-C6 65°; C4-C5-C6-C7 172°; C5-C6-C7-C8 -177°; C5 on C4 equatorial; C6 on C7 equatorial; C12 on C11 equatorial; C15 on C16 axial; C10 on C11 axial; C7 on C16 equatorial	0.62
3	C3-C4-C5-C6 174°; C4-C5-C6-C7 -179°; C5-C6-C7-C8 -176°; C5 on C4 equatorial; C6 on C7 equatorial; C12 on C11 equatorial; C15 on C16 axial; C10 on C11 axial; C7 on C16 equatorial	1.94
4	C3-C4-C5-C6 180°; C4-C5-C6-C7 -55°; C5-C6-C7-C8 -63°; C5 on C4 equatorial; C6 on C7 equatorial; C12 on C11 equatorial; C15 on C16 axial; C10 on C11 axial; C7 on C16 equatorial	3.04
5	C3-C4-C5-C6 175°; C4-C5-C6-C7 -171°; C5-C6-C7-C8 -67°; C5 on C4 equatorial; C6 on C7 equatorial; C12 on C11 equatorial; C15 on C16 axial; C10 on C11 axial; C7 on C16 equatorial	3.05